## Enthalpies of homolysis (computed, isolated molecules, 298.15 K, ±2 kJ/mol)

### CC(C)CC(=O)NCS

| bond | radicals formed | enthalpy of homolysis (kJ/mol) |
| --- | --- | --- |
| N-H | CC(C)CC(=O)[N]CS + hydrogen atom, [H] | 450.9 |
| C-H | [CH2]C(C)CC(=O)NCS + hydrogen atom, [H] | 425.7 |
| C-N | CC(C)C[C]=O + [NH]CS | 404.6 |
| C-H | C[C](C)CC(=O)NCS + hydrogen atom, [H] | 404.2 |
| C-H | CC(C)[CH]C(=O)NCS + hydrogen atom, [H] | 395.2 |
| C-H | CC(C)CC(=O)N[CH]S + hydrogen atom, [H] | 385.1 |
| C-N | CC(C)CC([NH])=O + [CH2]S | 379.4 |
| C-C | [CH2]C(C)C + O=[C]NCS | 375.0 |
| C-C | methyl radical, [CH3] + C[CH]CC(=O)NCS | 373.3 |
| S-H | CC(C)CC(=O)NC[S] + hydrogen atom, [H] | 370.2 |
| C-C | isopropyl radical, C[CH]C + [CH2]C(=O)NCS | 355.1 |
| C-S | [CH2]NC(=O)CC(C)C + sulfanyl radical, [SH] | 289.0 |

### COC1CCC=C1O

| bond | radicals formed | enthalpy of homolysis (kJ/mol) |
| --- | --- | --- |
| C-H | COC1CC[C]=C1O + hydrogen atom, [H] | 486.3 |
| C-O | COC1[C]=CCC1 + hydroxyl radical, [OH] | 479.3 |
| C-H | COC1[CH]CC=C1O + hydrogen atom, [H] | 411.5 |
| C-H | [CH2]OC1CCC=C1O + hydrogen atom, [H] | 404.1 |
| C-H | COC1C[CH]C=C1O + hydrogen atom, [H] | 358.7 |
| C-H | CO[C]1CCC=C1O + hydrogen atom, [H] | 356.0 |
| C-O | methyl radical, [CH3] + [O]C1CCC=C1O | 350.0 |
| O-H | COC1CCC=C1[O] + hydrogen atom, [H] | 345.5 |
| C-O | methoxy radical, C[O] + OC1=CCC[CH]1 | 308.3 |

### NCCC#CCCN

| bond | radicals formed | enthalpy of homolysis (kJ/mol) |
| --- | --- | --- |
| C-C | [CH2]CN + [C]#CCCN | 523.7 |
| N-H | [NH]CCC#CCCN + hydrogen atom, [H] | 419.5 |
| C-H | N[CH]CC#CCCN + hydrogen atom, [H] | 387.4 |
| C-H | NC[CH]C#CCCN + hydrogen atom, [H] | 373.7 |
| C-N | amino radical, [NH2] + [CH2]CC#CCCN | 365.0 |
| C-C | [CH2]N + [CH2]C#CCCN | 300.3 |

### CCC1CCNC(=O)C1

| bond | radicals formed | enthalpy of homolysis (kJ/mol) |
| --- | --- | --- |
| N-H | CCC1CC[N]C(=O)C1 + hydrogen atom, [H] | 449.8 |
| C-H | [CH2]CC1CCNC(=O)C1 + hydrogen atom, [H] | 422.6 |
| C-H | CCC1[CH]CNC(=O)C1 + hydrogen atom, [H] | 417.7 |
| C-H | C[CH]C1CCNC(=O)C1 + hydrogen atom, [H] | 414.8 |
| C-H | CC[C]1CCNC(=O)C1 + hydrogen atom, [H] | 407.6 |
| C-H | CCC1[CH]C(=O)NCC1 + hydrogen atom, [H] | 394.0 |
| C-H | CCC1C[CH]NC(=O)C1 + hydrogen atom, [H] | 380.8 |
| C-C | methyl radical, [CH3] + [CH2]C1CCNC(=O)C1 | 376.3 |
| C-C | ethyl radical, [CH2]C + O=C1C[CH]CCN1 | 367.8 |